Distorted molecules: computed positions (Å) and forces (eV/Å, ±0.009); atoms in the order of the SMILES, hydrogens last

C=CCCC(=O)O/N=C/COC:

Energy above the relaxed shape: 0.258 eV

25
positions, forces
C -1.887 1.990 4.181 -0.019 0.006 0.025
C -0.924 1.423 3.456 -0.016 -0.018 0.001
C 0.053 2.189 2.620 -0.002 0.038 -0.019
C -0.100 1.890 1.131 -0.019 0.003 0.019
C 0.287 0.473 0.794 -0.004 0.004 0.011
O 0.934 -0.265 1.475 0.007 -0.005 0.001
O -0.211 0.161 -0.444 -0.001 0.014 -0.007
N 0.198 -1.120 -0.885 -0.003 -0.025 -0.037
C -0.365 -1.376 -1.997 0.009 0.020 0.037
C -0.070 -2.686 -2.660 0.392 0.151 -0.070
O 0.431 -2.500 -3.964 0.274 0.092 -0.802
C 1.779 -1.993 -4.044 -1.479 -0.389 6.097
H -2.578 1.396 4.763 0.021 0.011 -0.014
H -2.003 3.065 4.217 -0.003 -0.005 -0.002
H -0.826 0.344 3.444 0.005 -0.008 0.000
H 1.071 1.940 2.920 0.008 -0.004 0.002
H -0.092 3.259 2.779 0.003 -0.014 -0.002
H -1.121 2.067 0.794 0.014 -0.006 0.001
H 0.547 2.540 0.539 0.004 0.004 -0.009
H -1.035 -0.670 -2.481 0.006 -0.003 0.004
H 0.627 -3.253 -2.036 0.002 -0.004 0.022
H -0.993 -3.254 -2.768 0.019 -0.003 -0.048
H 1.816 -1.018 -3.487 0.156 -0.583 -0.812
H 2.427 -2.683 -3.435 -0.253 0.506 -0.844
H 2.061 -1.917 -4.999 0.880 0.219 -3.553

Cc1cc(S(C)(=O)=O)on1:

Energy above the relaxed shape: 6.987 eV

17
positions, forces
C 0.799 2.167 2.327 -3.349 4.683 -8.176
C 0.564 1.239 1.153 3.657 -1.578 2.034
C -0.465 0.225 0.957 -2.525 7.193 6.290
C -0.065 -0.332 -0.050 3.749 -8.845 -5.951
S -0.560 -1.812 -0.963 -10.749 7.030 4.810
C -0.452 -1.100 -2.506 -12.258 -1.781 -0.579
O -2.179 -1.846 -0.279 6.195 0.030 -3.606
O 0.200 -2.911 -0.791 4.121 -5.222 0.243
O 1.277 -0.281 -0.117 1.245 0.535 -3.951
N 1.692 0.859 0.463 -2.315 1.092 2.551
H 0.593 1.904 3.221 -1.341 -2.631 5.834
H -0.140 3.020 2.064 2.770 -1.706 1.120
H 1.728 2.667 2.249 0.803 0.416 -0.169
H -1.350 0.188 1.487 -1.712 -0.039 0.480
H 0.347 -1.133 -2.986 7.319 -0.195 -3.725
H -1.273 -2.007 -3.106 2.562 2.130 1.372
H -1.203 -0.250 -2.792 1.826 -1.112 1.426

C[Si](C)(C)CON=O:

Energy above the relaxed shape: 2.536 eV

19
positions, forces
C 0.179 1.971 0.372 3.458 -1.604 -3.922
Si -0.157 0.180 -0.404 -0.192 0.976 0.036
C 1.242 -0.338 -1.554 0.237 0.578 5.270
C -1.766 0.176 -1.443 -0.170 -0.498 -0.515
C -0.414 -1.077 1.034 2.064 0.580 -1.445
O 0.925 -1.127 1.680 -2.664 0.615 -1.046
N 0.814 -1.903 2.995 -16.370 -1.264 -8.826
O 1.726 -1.809 3.449 17.403 0.946 10.024
H 1.147 1.911 0.940 -1.001 0.285 -0.499
H 0.270 2.735 -0.501 0.099 -1.302 1.417
H -0.587 2.283 0.933 -2.813 1.112 2.423
H 2.155 -0.368 -0.948 -0.047 0.036 -0.097
H 1.341 0.403 -2.216 0.357 2.221 -3.237
H 1.040 -1.295 -1.807 -0.550 -2.808 -1.734
H -1.774 0.982 -2.269 0.050 -1.463 1.158
H -1.928 -0.911 -1.877 0.176 2.289 0.678
H -2.597 0.418 -0.737 0.322 -0.286 -0.670
H -0.565 -2.077 0.607 -0.665 0.260 0.362
H -1.242 -0.628 1.593 0.303 -0.673 0.626

CP(C)C[C@H](CO)CC=O:

Energy above the relaxed shape: 0.390 eV

25
positions, forces
C 0.770 1.987 1.572 -0.406 -4.109 -0.343
P -0.390 1.857 0.138 0.588 0.193 0.001
C -1.877 2.497 0.936 -1.666 -0.573 0.676
C -0.765 0.061 0.151 -0.415 -0.659 0.355
C 0.412 -0.851 -0.268 0.190 -0.370 2.062
C 1.151 -0.306 -1.442 0.268 -1.220 -1.895
O 0.278 -0.054 -2.566 -0.250 1.431 0.861
C -0.081 -2.275 -0.505 -1.006 0.178 -0.581
C 0.952 -3.347 -0.453 1.147 -0.510 -0.872
O 2.136 -3.139 -0.243 -0.929 -0.281 0.085
H 0.936 2.957 1.823 0.518 2.843 0.691
H 0.359 1.421 2.459 0.325 0.616 -0.801
H 1.726 1.491 1.298 -0.500 0.443 0.190
H -2.768 2.334 0.274 0.779 0.267 0.510
H -1.788 3.560 1.151 0.034 0.034 -0.184
H -2.113 1.990 1.916 0.338 0.343 -0.897
H -1.589 -0.108 -0.572 0.256 0.185 0.401
H -1.128 -0.231 1.171 0.208 0.134 -0.785
H 1.127 -0.917 0.603 -0.492 0.235 -0.838
H 1.886 -1.035 -1.835 -0.355 0.283 0.443
H 1.696 0.572 -1.197 0.420 0.897 0.295
H -0.078 0.857 -2.394 0.352 -1.233 -0.384
H -0.851 -2.586 0.219 0.038 0.265 -0.085
H -0.596 -2.289 -1.500 0.387 -0.275 0.633
H 0.608 -4.397 -0.731 0.169 0.883 0.463

CCCN(C)/C=C\C(F)F:

Energy above the relaxed shape: 10.282 eV

23
positions, forces
C -0.347 0.865 -2.167 -8.988 26.673 -2.484
C 0.000 -0.242 -2.141 10.135 -25.549 -4.365
C -0.401 -1.255 -1.105 -7.655 9.917 2.419
N -0.266 -0.939 0.327 12.711 -8.887 -8.612
C 1.198 -0.943 0.438 2.349 -1.621 5.703
C -0.902 -0.107 0.836 -9.682 12.379 11.504
C -0.809 0.888 1.994 0.696 -5.249 -2.308
C 0.574 0.889 2.810 -2.479 0.467 -4.671
F 0.732 -0.158 3.714 0.237 1.818 -0.667
F 0.332 2.087 3.298 1.332 2.240 3.925
H -0.095 1.786 -3.019 0.161 -3.127 1.467
H -0.160 1.492 -1.354 0.504 0.871 1.971
H -1.459 1.011 -2.297 0.496 -0.352 0.479
H 1.113 -0.528 -2.300 -0.976 1.163 0.052
H -0.456 -0.772 -3.150 1.155 0.440 2.073
H -0.225 -2.125 -1.355 1.912 -8.421 -1.946
H -1.495 -0.947 -1.163 0.164 -1.804 -0.297
H 1.714 -1.808 0.001 -0.838 0.147 -0.431
H 1.868 -0.081 0.266 -1.260 0.220 -0.489
H 1.406 -1.169 1.621 -0.307 0.597 -2.595
H -1.943 -0.212 0.682 -1.303 0.255 -0.966
H -1.841 1.116 2.581 2.869 -0.506 -1.588
H 1.468 1.126 2.077 -1.233 -1.671 1.829

FC(F)(F)c1ccc(C2C=CC=CC=C2)cc1:

Energy above the relaxed shape: 10.034 eV

28
positions, forces
F 2.625 4.250 -0.282 -1.505 -0.997 0.856
C 2.384 3.270 -1.215 9.752 0.094 6.271
F 3.917 3.041 -1.491 -2.145 -0.869 0.392
F 2.095 3.822 -2.189 -4.432 4.578 -9.219
C 1.795 2.063 -0.858 17.550 -1.396 4.395
C 0.668 1.813 -0.928 -19.087 0.042 -4.811
C -0.057 0.736 -0.542 8.310 -2.979 3.975
C 0.550 -0.248 0.204 5.836 0.511 0.241
C -0.007 -1.464 0.899 -0.502 -3.292 -1.299
C -1.083 -1.166 1.935 -2.416 0.307 1.135
C -2.474 -0.913 1.817 6.024 -0.414 -5.617
C -3.053 -0.704 0.376 -4.632 1.578 8.166
C -2.830 -1.551 -0.557 1.605 -2.196 -4.870
C -1.687 -2.488 -0.846 -7.435 0.638 -3.951
C -0.605 -2.550 -0.229 7.490 0.727 2.585
C 2.195 -0.072 0.348 -6.381 -0.660 -0.486
C 2.734 1.018 -0.184 -10.422 -0.036 -2.350
H -0.105 2.444 -1.520 1.760 0.070 0.911
H -0.912 0.416 -0.563 -10.058 -1.127 -1.636
H 0.872 -2.189 1.301 -1.917 2.282 -0.306
H -0.789 -1.104 2.995 0.383 -0.400 -0.567
H -2.901 -0.775 2.721 -2.114 0.763 2.235
H -4.185 -0.244 0.613 3.046 -0.667 -1.724
H -3.387 -1.486 -1.491 -0.538 0.196 0.377
H -1.990 -3.038 -1.848 1.270 0.521 2.357
H 0.207 -3.180 -0.691 -0.760 0.494 0.931
H 2.563 -0.868 0.941 1.188 -0.287 0.300
H 3.594 1.181 0.046 10.131 2.519 1.709

FC(F)(F)On1ccnn1:

Energy above the relaxed shape: 1.792 eV

12
positions, forces
F 0.754 0.633 -3.134 0.000 -0.375 1.352
C 0.355 -0.006 -2.017 -0.961 1.237 -1.702
F 0.933 -1.180 -1.967 -0.114 0.540 0.517
F -0.980 -0.166 -2.143 0.897 -0.259 0.398
O 0.603 0.869 -0.933 1.037 -1.025 -1.189
N 0.336 0.171 0.191 -0.944 -0.039 3.254
C -0.728 0.461 0.988 -2.614 -0.252 0.198
C -0.630 -0.228 2.168 7.576 1.504 -8.858
N 0.805 -0.793 2.051 -5.180 0.105 4.987
N 1.255 -0.408 1.031 5.125 0.190 -6.495
H -1.501 1.040 0.487 -0.040 -0.230 0.637
H -1.114 -0.412 2.934 -4.783 -1.394 6.903

O=C(CO)[C@H](O)c1ccncc1:

Energy above the relaxed shape: 1.835 eV

21
positions, forces
O -2.154 0.340 1.826 -3.883 2.083 2.082
C -1.307 -0.219 1.277 5.035 -2.418 -2.486
C -1.469 -1.584 0.570 0.027 3.134 -0.313
O -2.748 -1.985 0.771 -2.195 -0.806 0.073
C 0.147 0.366 1.286 -2.284 2.340 2.013
O 0.074 1.701 1.913 0.377 -1.624 -0.663
C 0.772 0.463 0.014 1.289 -0.152 -5.236
C 0.401 1.476 -0.932 5.554 -5.358 -1.580
C 1.076 1.529 -2.233 -2.080 -1.757 3.480
N 1.795 0.495 -2.599 0.359 1.154 -1.463
C 2.046 -0.481 -1.731 3.398 -2.315 -4.527
C 1.678 -0.597 -0.502 -4.078 2.723 5.640
H -1.192 -1.330 -0.503 -0.402 -0.780 0.940
H -0.771 -2.251 1.017 0.743 -0.728 0.074
H -3.298 -1.323 1.254 1.080 -0.452 -0.585
H 0.691 -0.307 1.881 0.873 -0.805 1.252
H -0.835 1.783 2.217 -0.147 -0.034 0.118
H -0.115 2.213 -0.615 -3.753 4.941 1.928
H 0.766 2.320 -2.873 0.422 0.370 -0.839
H 2.724 -1.301 -2.134 -0.922 1.101 0.277
H 1.873 -1.368 0.211 0.590 -0.618 -0.185